Enthalpies of isomers of C10H6ClF3N2 (computed, isolated molecules, 298.15 K, from a machine-learned potential, ±0.7 kcal/mol):

{"isomer": "Cc1nc(Cl)c2cc(C(F)(F)F)ccc2n1", "relative_enthalpy_kcal_per_mol": 0.0}
{"isomer": "Cc1c(C(F)(F)F)ccc2nc(Cl)ncc12", "relative_enthalpy_kcal_per_mol": 7.0}
{"isomer": "FC(F)(F)c1ccc(-c2cc(Cl)[nH]n2)cc1", "relative_enthalpy_kcal_per_mol": 20.3}